## Reaction enthalpies from bond strengths, calculated (isolated molecules, 298.15 K, bond dissociation enthalpies in kJ/mol, ±2 kJ/mol)

OCc1ncc(C2CC2)cn1 + hydrogen chloride, Cl → OCc1ncc(C2CC2)c(Cl)n1 + hydrogen, [H][H]; broken C-H in OCc1ncc(C2CC2)cn1 444, Cl-H in hydrogen chloride, Cl 431; formed C-Cl in OCc1ncc(C2CC2)c(Cl)n1 384, H-H in hydrogen, [H][H] 435; ΔH 875 - 819 = 56 kJ/mol

OCc1ncc(Cl)cn1 + hydrogen peroxide, OO → OC(O)c1ncc(Cl)cn1 + water, O; broken C-H in OCc1ncc(Cl)cn1 333, O-O in hydrogen peroxide, OO 210; formed C-O in OC(O)c1ncc(Cl)cn1 340, H-O in water, O 496; ΔH 543 - 836 = -293 kJ/mol

OCc1ncc(O)cn1 + hydrogen, [H][H] → Cc1ncc(O)cn1 + water, O; broken C-O in OCc1ncc(O)cn1 355, H-H in hydrogen, [H][H] 435; formed C-H in Cc1ncc(O)cn1 384, O-H in water, O 496; ΔH 790 - 880 = -90 kJ/mol

OCc1ncc(S)cn1 + hydrogen, [H][H] → water, O + Cc1ncc(S)cn1; broken O-C in OCc1ncc(S)cn1 353, H-H in hydrogen, [H][H] 435; formed O-H in water, O 496, C-H in Cc1ncc(S)cn1 382; ΔH 788 - 878 = -90 kJ/mol